Conformers (computed, gas phase, atoms numbered as in the SMILES, hydrogens last, from a machine-learned potential, ±0.4 kJ/mol)

COc1scc(F)c1/C=N/O:

conformer,shape,ΔE (kJ/mol)
1,C1-O2-C3-S4 2°; C6-C8-C9-N10 1°; C9-N10-O11-H17 180°,0.00
2,C1-O2-C3-S4 0°; C6-C8-C9-N10 -180°; C9-N10-O11-H17 -180°,1.73
3,C1-O2-C3-S4 103°; C6-C8-C9-N10 -173°; C9-N10-O11-H17 178°,3.52
4,C1-O2-C3-S4 84°; C6-C8-C9-N10 -5°; C9-N10-O11-H17 -180°,6.12

COc1scc(F)c1/C=N\O:

conformer,shape,ΔE (kJ/mol)
1,C1-O2-C3-S4 3°; C6-C8-C9-N10 46°; C9-N10-O11-H17 -179°,0.00
2,C1-O2-C3-S4 -10°; C6-C8-C9-N10 137°; C9-N10-O11-H17 -178°,0.74
3,C1-O2-C3-S4 134°; C6-C8-C9-N10 135°; C9-N10-O11-H17 -175°,0.82
4,C1-O2-C3-S4 -97°; C6-C8-C9-N10 49°; C9-N10-O11-H17 -178°,4.52